## Bond strengths of CN(C)CCF, computed (isolated molecules, 298.15 K, machine-learned potential, ±0.4 kcal/mol)

bond	radicals formed	bond dissociation enthalpy (kcal/mol)
C-F	[CH2]CN(C)C + fluorine atom, [F]	112.0
C-H	CN(C)C[CH]F + hydrogen atom, [H]	99.6
C-H	[CH2]N(C)CCF + hydrogen atom, [H]	92.0
C-H	CN(C)[CH]CF + hydrogen atom, [H]	89.5
C-C	[CH2]N(C)C + [CH2]F	82.8
C-N	C[N]C + [CH2]CF	79.3
C-N	methyl radical, [CH3] + C[N]CCF	77.9